## Computed isomers of C9H13N (gas phase, 298.15 K, ±0.8 kJ/mol)

isomer: relative enthalpy (kJ/mol)
- C#CC[C@@H]1C[C@@H]1/C=C\CN: 3
- C#CC[C@@H]1C[C@H]1/C=C\CN: 1
- C#CC[C@@H]1C[C@@H]1/C=C/CN: 0
- C#CC[C@@H]1C[C@H]1/C=C/CN: 0